Reaction enthalpies from bond strengths (computed, isolated molecules, 298.15 K, bond dissociation enthalpies in kJ/mol, ±3 kJ/mol)

N#CC(C#N)Cc1ccc(C(F)(F)F)cc1 + CCl -> C + N#CC(C#N)Cc1ccc(C(F)(F)F)cc1Cl: ΔH -20 kJ/mol
  broken: H-C in N#CC(C#N)Cc1ccc(C(F)(F)F)cc1 475, C-Cl in CCl 350
  formed: H-C in C 438, C-Cl in N#CC(C#N)Cc1ccc(C(F)(F)F)cc1Cl 407